# Enthalpies of isomers (calculated, gas phase, 298.15 K, from a machine-learned potential, ±1 kJ/mol)

## C8H13F3N2O2

| isomer | relative enthalpy (kJ/mol) |
| --- | --- |
| CN(C[N+](=O)[O-])[C@H]1CCC[C@H]1C(F)(F)F | 8 |
| CN(C[N+](=O)[O-])[C@H]1CCC[C@@H]1C(F)(F)F | 0 |

## C10H17NO

| isomer | relative enthalpy (kJ/mol) |
| --- | --- |
| NC(=O)[C@]12CCCC[C@@H]1CCC2 | 8 |
| NC(=O)[C@]12CCCC[C@H]1CCC2 | 0 |

## C6H13N

| isomer | relative enthalpy (kJ/mol) |
| --- | --- |
| C[C@H]1C[C@@H]1N(C)C | 129 |
| CC(C)[C@H]1CCN1 | 92 |
| CC[C@H]1C[C@@H]1CN | 90 |
| CC(C)[C@H]1C[C@@H]1N | 81 |
| C[C@H]1CCC[C@@H]1N | 0 |